Computed conformers (isolated molecules, atoms numbered as in the SMILES, hydrogens last, ±0.004 eV)

**CC[C@]1(CSC2CCCCCCC2)C[C@@H](C(N)=O)C[C@]2(Cl)SC[C@H]12**

conformer	shape	relative energy (eV)
1	C1-C2-C3-C4 -53°; C2-C3-C4-S5 -59°; C3-C4-S5-C6 -108°; C4-S5-C6-C7 -71°; C14-C15-C16-N17 -133°	0.000
2	C1-C2-C3-C4 56°; C2-C3-C4-S5 53°; C3-C4-S5-C6 142°; C4-S5-C6-C7 -167°; C14-C15-C16-N17 -141°	0.042
3	C1-C2-C3-C4 -53°; C2-C3-C4-S5 -55°; C3-C4-S5-C6 173°; C4-S5-C6-C7 70°; C14-C15-C16-N17 -22°; C2 on C3 equatorial; C4 on C3 axial; C16 on C15 axial; Cl21 on C20 axial; S22 on C20 equatorial; C23 on C24 axial	0.045
4	C1-C2-C3-C4 55°; C2-C3-C4-S5 54°; C3-C4-S5-C6 175°; C4-S5-C6-C7 72°; C14-C15-C16-N17 -143°	0.103
5	C1-C2-C3-C4 164°; C2-C3-C4-S5 54°; C3-C4-S5-C6 175°; C4-S5-C6-C7 -71°; C14-C15-C16-N17 144°; C2 on C3 equatorial; C4 on C3 axial; C16 on C15 axial; Cl21 on C20 axial; S22 on C20 axial; C23 on C24 axial	0.171

**COCc1ncccc1[S@](C)=O**

conformer	shape	relative energy (eV)
1	C1-O2-C3-C4 -173°; O2-C3-C4-N5 -127°; C8-C9-S10-C11 89°	0.000
2	C1-O2-C3-C4 -75°; O2-C3-C4-N5 155°; C8-C9-S10-C11 113°	0.008
3	C1-O2-C3-C4 71°; O2-C3-C4-N5 -97°; C8-C9-S10-C11 102°	0.010
4	C1-O2-C3-C4 70°; O2-C3-C4-N5 -110°; C8-C9-S10-C11 94°	0.010
5	C1-O2-C3-C4 166°; O2-C3-C4-N5 114°; C8-C9-S10-C11 -95°	0.101

**O=N[C@H](F)CC1CCC1**

conformer	shape	relative energy (eV)
1	O1-N2-C3-F4 5°; N2-C3-C5-C6 -173°; C3-C5-C6-C7 69°	0.000
2	O1-N2-C3-F4 -164°; N2-C3-C5-C6 180°; C3-C5-C6-C7 171°	0.002
3	O1-N2-C3-F4 3°; N2-C3-C5-C6 66°; C3-C5-C6-C7 -180°	0.018
4	O1-N2-C3-F4 5°; N2-C3-C5-C6 -172°; C3-C5-C6-C7 174°	0.037
5	O1-N2-C3-F4 6°; N2-C3-C5-C6 -64°; C3-C5-C6-C7 -179°	0.046

**O=C(Nc1[nH]nnc1Cl)N[C@H]1CCc2cnccc21**

conformer	shape	relative energy (eV)
1	O1-C2-N3-C4 0°; C2-N3-C4-N5 -2°; O1-C2-N10-C11 9°; C2-N10-C11-C12 81°; hydrogen bond N5-H···O1 2.11 Å	0.000
2	O1-C2-N3-C4 -3°; C2-N3-C4-N5 3°; O1-C2-N10-C11 -8°; C2-N10-C11-C12 155°; hydrogen bond N5-H···O1 2.12 Å	0.002
3	O1-C2-N3-C4 2°; C2-N3-C4-N5 -4°; O1-C2-N10-C11 161°; C2-N10-C11-C12 -58°; hydrogen bond N5-H···O1 2.12 Å	0.011
4	O1-C2-N3-C4 2°; C2-N3-C4-N5 -3°; O1-C2-N10-C11 6°; C2-N10-C11-C12 75°; hydrogen bond N5-H···O1 2.10 Å	0.023
5	O1-C2-N3-C4 -1°; C2-N3-C4-N5 1°; O1-C2-N10-C11 -11°; C2-N10-C11-C12 166°; hydrogen bond N5-H···O1 2.11 Å	0.032

**C#CCc1ccc(NC(C)=O)o1**

conformer	shape	relative energy (eV)
1	C2-C3-C4-C5 -116°; C6-C7-N8-C9 0°; C7-N8-C9-C10 180°	0.000
2	C2-C3-C4-C5 0°; C6-C7-N8-C9 -5°; C7-N8-C9-C10 0°	0.072
3	C2-C3-C4-C5 3°; C6-C7-N8-C9 101°; C7-N8-C9-C10 174°	0.074
4	C2-C3-C4-C5 -2°; C6-C7-N8-C9 -97°; C7-N8-C9-C10 -175°	0.076
5	C2-C3-C4-C5 -121°; C6-C7-N8-C9 -177°; C7-N8-C9-C10 0°	0.145

**COc1ccc([C@H]2CC[C@@H](C#N)C2=O)cc1**

conformer	shape	relative energy (eV)
1	C1-O2-C3-C4 178°; C5-C6-C7-C8 115°	0.000
2	C1-O2-C3-C4 -179°; C5-C6-C7-C8 -61°	0.003
3	C1-O2-C3-C4 0°; C5-C6-C7-C8 -110°	0.023
4	C1-O2-C3-C4 1°; C5-C6-C7-C8 179°	0.038
5	C1-O2-C3-C4 -1°; C5-C6-C7-C8 -3°	0.042